# Conformers of C#CC(=S)CCCO, computed (gas phase, atoms numbered as in the SMILES, hydrogens last, machine-learned potential, ±0.4 kJ/mol)

{"conformer": "1", "shape": "C2-C3-C5-C6 75°; C3-C5-C6-C7 57°; C5-C6-C7-O8 55°; C6-C7-O8-H16 -78°", "energy_above_the_lowest_kj_per_mol": 0.0}
{"conformer": "2", "shape": "C2-C3-C5-C6 -69°; C3-C5-C6-C7 178°; C5-C6-C7-O8 -63°; C6-C7-O8-H16 180°", "energy_above_the_lowest_kj_per_mol": 4.8}
{"conformer": "3", "shape": "C2-C3-C5-C6 63°; C3-C5-C6-C7 67°; C5-C6-C7-O8 64°; C6-C7-O8-H16 -167°", "energy_above_the_lowest_kj_per_mol": 5.1}
{"conformer": "4", "shape": "C2-C3-C5-C6 -71°; C3-C5-C6-C7 174°; C5-C6-C7-O8 -62°; C6-C7-O8-H16 -66°", "energy_above_the_lowest_kj_per_mol": 5.6}
{"conformer": "5", "shape": "C2-C3-C5-C6 -72°; C3-C5-C6-C7 179°; C5-C6-C7-O8 59°; C6-C7-O8-H16 65°", "energy_above_the_lowest_kj_per_mol": 6.5}